# Effects of one substituent, calculated (gas phase, 298.15 K, machine-learned potential, ±2 kJ/mol)

## Bond dissociation enthalpy

substituent	molecule	product	bond dissociation enthalpy (kJ/mol)
cyclobutyl	CS(=O)(=O)c1cccc(C2CCC2)c1	CS(=O)(=O)c1[c]c(C2CCC2)ccc1 + [H]	475.9
4-methoxyphenyl	COc1ccc(-c2cccc(S(C)(=O)=O)c2)cc1	COc1ccc(-c2[c]c(S(C)(=O)=O)ccc2)cc1 + [H]	477.0
aminomethyl	CS(=O)(=O)c1cccc(CN)c1	CS(=O)(=O)c1[c]c(CN)ccc1 + [H]	478.0
benzyl	CS(=O)(=O)c1cccc(Cc2ccccc2)c1	CS(=O)(=O)c1[c]c(Cc2ccccc2)ccc1 + [H]	478.4
H	CS(=O)(=O)c1ccccc1	CS(=O)(=O)c1[c]cccc1 + [H]	478.8
methoxy	COc1cccc(S(C)(=O)=O)c1	COc1[c]c(S(C)(=O)=O)ccc1 + [H]	479.1
chloromethyl	CS(=O)(=O)c1cccc(CCl)c1	CS(=O)(=O)c1[c]c(CCl)ccc1 + [H]	480.3
hydroxy	CS(=O)(=O)c1cccc(O)c1	CS(=O)(=O)c1[c]c(O)ccc1 + [H]	482.3
carboxy	CS(=O)(=O)c1cccc(C(=O)O)c1	CS(=O)(=O)c1[c]c(C(=O)O)ccc1 + [H]	482.9
ethynyl	C#Cc1cccc(S(C)(=O)=O)c1	C#Cc1[c]c(S(C)(=O)=O)ccc1 + [H]	483.7
bromo	CS(=O)(=O)c1cccc(Br)c1	CS(=O)(=O)c1[c]c(Br)ccc1 + [H]	483.9
trifluoromethyl	CS(=O)(=O)c1cccc(C(F)(F)F)c1	CS(=O)(=O)c1[c]c(C(F)(F)F)ccc1 + [H]	484.4
cyano	CS(=O)(=O)c1cccc(C#N)c1	CS(=O)(=O)c1[c]c(C#N)ccc1 + [H]	485.9

substituent	molecule	product	bond dissociation enthalpy (kJ/mol)
dimethylamino	CN(C)c1ccc2nc(S(C)(=O)=O)[nH]c2c1	CN(C)c1[c]cc2nc(S(C)(=O)=O)[nH]c2c1 + [H]	465.7
carbamoyl	CS(=O)(=O)c1nc2ccc(C(N)=O)cc2[nH]1	CS(=O)(=O)c1nc2c[c]c(C(N)=O)cc2[nH]1 + [H]	465.8
tert-butyl	CC(C)(C)c1ccc2nc(S(C)(=O)=O)[nH]c2c1	CC(C)(C)c1[c]cc2nc(S(C)(=O)=O)[nH]c2c1 + [H]	467.9
acetyl	CC(=O)c1ccc2nc(S(C)(=O)=O)[nH]c2c1	CC(=O)c1[c]cc2nc(S(C)(=O)=O)[nH]c2c1 + [H]	470.1
isopropyl	CC(C)c1ccc2nc(S(C)(=O)=O)[nH]c2c1	CC(C)c1[c]cc2nc(S(C)(=O)=O)[nH]c2c1 + [H]	470.7
vinyl	C=Cc1ccc2nc(S(C)(=O)=O)[nH]c2c1	C=Cc1[c]cc2nc(S(C)(=O)=O)[nH]c2c1 + [H]	471.2
aminomethyl	CS(=O)(=O)c1nc2ccc(CN)cc2[nH]1	CS(=O)(=O)c1nc2c[c]c(CN)cc2[nH]1 + [H]	473.0
ethyl	CCc1ccc2nc(S(C)(=O)=O)[nH]c2c1	CCc1[c]cc2nc(S(C)(=O)=O)[nH]c2c1 + [H]	473.2
methyl	Cc1ccc2nc(S(C)(=O)=O)[nH]c2c1	Cc1[c]cc2nc(S(C)(=O)=O)[nH]c2c1 + [H]	473.2
methylthio	CSc1ccc2nc(S(C)(=O)=O)[nH]c2c1	CSc1[c]cc2nc(S(C)(=O)=O)[nH]c2c1 + [H]	473.3
hydroxymethyl	CS(=O)(=O)c1nc2ccc(CO)cc2[nH]1	CS(=O)(=O)c1nc2c[c]c(CO)cc2[nH]1 + [H]	473.4
mercapto	CS(=O)(=O)c1nc2ccc(S)cc2[nH]1	CS(=O)(=O)c1nc2c[c]c(S)cc2[nH]1 + [H]	474.0
cyclopropyl	CS(=O)(=O)c1nc2ccc(C3CC3)cc2[nH]1	CS(=O)(=O)c1nc2c[c]c(C3CC3)cc2[nH]1 + [H]	474.0
H	CS(=O)(=O)c1nc2ccccc2[nH]1	CS(=O)(=O)c1nc2c[c]ccc2[nH]1 + [H]	474.1
acetamido	CC(=O)Nc1ccc2nc(S(C)(=O)=O)[nH]c2c1	CC(=O)Nc1[c]cc2nc(S(C)(=O)=O)[nH]c2c1 + [H]	474.5
methoxy	COc1ccc2nc(S(C)(=O)=O)[nH]c2c1	COc1[c]cc2nc(S(C)(=O)=O)[nH]c2c1 + [H]	475.4
amino	CS(=O)(=O)c1nc2ccc(N)cc2[nH]1	CS(=O)(=O)c1nc2c[c]c(N)cc2[nH]1 + [H]	475.7
hydroxy	CS(=O)(=O)c1nc2ccc(O)cc2[nH]1	CS(=O)(=O)c1nc2c[c]c(O)cc2[nH]1 + [H]	475.8
formyl	CS(=O)(=O)c1nc2ccc(C=O)cc2[nH]1	CS(=O)(=O)c1nc2c[c]c(C=O)cc2[nH]1 + [H]	476.8
methoxycarbonyl	COC(=O)c1ccc2nc(S(C)(=O)=O)[nH]c2c1	COC(=O)c1[c]cc2nc(S(C)(=O)=O)[nH]c2c1 + [H]	477.8
carboxy	CS(=O)(=O)c1nc2ccc(C(=O)O)cc2[nH]1	CS(=O)(=O)c1nc2c[c]c(C(=O)O)cc2[nH]1 + [H]	478.4
bromo	CS(=O)(=O)c1nc2ccc(Br)cc2[nH]1	CS(=O)(=O)c1nc2c[c]c(Br)cc2[nH]1 + [H]	479.1
ethynyl	C#Cc1ccc2nc(S(C)(=O)=O)[nH]c2c1	C#Cc1[c]cc2nc(S(C)(=O)=O)[nH]c2c1 + [H]	479.1
acetoxy	CC(=O)Oc1ccc2nc(S(C)(=O)=O)[nH]c2c1	CC(=O)Oc1[c]cc2nc(S(C)(=O)=O)[nH]c2c1 + [H]	479.6
trifluoromethyl	CS(=O)(=O)c1nc2ccc(C(F)(F)F)cc2[nH]1	CS(=O)(=O)c1nc2c[c]c(C(F)(F)F)cc2[nH]1 + [H]	479.9
methylsulfonyl	CS(=O)(=O)c1ccc2nc(S(C)(=O)=O)[nH]c2c1	CS(=O)(=O)c1[c]cc2nc(S(C)(=O)=O)[nH]c2c1 + [H]	480.3
chloro	CS(=O)(=O)c1nc2ccc(Cl)cc2[nH]1	CS(=O)(=O)c1nc2c[c]c(Cl)cc2[nH]1 + [H]	481.0
cyano	CS(=O)(=O)c1nc2ccc(C#N)cc2[nH]1	CS(=O)(=O)c1nc2c[c]c(C#N)cc2[nH]1 + [H]	481.6
fluoro	CS(=O)(=O)c1nc2ccc(F)cc2[nH]1	CS(=O)(=O)c1nc2c[c]c(F)cc2[nH]1 + [H]	484.2
nitro	CS(=O)(=O)c1nc2ccc([N+](=O)[O-])cc2[nH]1	CS(=O)(=O)c1nc2c[c]c([N+](=O)[O-])cc2[nH]1 + [H]	484.9

## Hydration of the carbonyl group with O

substituent	molecule	product	reaction enthalpy (kJ/mol)
carboxymethyl	NC(=O)C(=O)CC(=O)O	NC(=O)C(O)(O)CC(=O)O	-41.8
H	NC(=O)C=O	NC(=O)C(O)O	-38.2
methyl	CC(=O)C(N)=O	CC(O)(O)C(N)=O	-27.7
dihydroxyboryl	NC(=O)C(=O)B(O)O	NC(=O)C(O)(O)B(O)O	-27.3
4-methylphenyl	Cc1ccc(C(=O)C(N)=O)cc1	Cc1ccc(C(O)(O)C(N)=O)cc1	-20.8
vinyl	C=CC(=O)C(N)=O	C=CC(O)(O)C(N)=O	-19.4
cyclopropyl	NC(=O)C(=O)C1CC1	NC(=O)C(O)(O)C1CC1	-16.7